## Conformers, computed (isolated molecules, atoms numbered as in the SMILES, hydrogens last, machine-learned potential, ±0.1 kcal/mol)

### CC(=O)N[C@@H]1[C@@H](N)[C@H]2OCC[C@@H]2C[C@H](F)[C@@H]1C(C)=O

conformer: shape | ΔE (kcal/mol)
1: C1-C2-N4-C5 179°; C2-N4-C5-C6 -92°; C5-C6-N7-H26 179°; C14-C16-C17-C18 179° | 0.00
2: C1-C2-N4-C5 -180°; C2-N4-C5-C6 -93°; C5-C6-N7-H26 179°; C14-C16-C17-C18 179° | 0.01
3: C1-C2-N4-C5 -173°; C2-N4-C5-C6 -153°; C5-C6-N7-H26 -55°; C14-C16-C17-C18 42° | 0.27
4: C1-C2-N4-C5 176°; C2-N4-C5-C6 -150°; C5-C6-N7-H26 178°; C14-C16-C17-C18 47° | 2.10
5: C1-C2-N4-C5 -173°; C2-N4-C5-C6 -153°; C5-C6-N7-H26 -62°; C14-C16-C17-C18 58° | 4.63

### CC(=O)N[C@@H]1[C@@H](N)[C@H]2OCC[C@H]2C[C@H](F)[C@@H]1C(C)=O

1: C1-C2-N4-C5 -178°; C2-N4-C5-C6 -98°; C5-C6-N7-H26 -64°; C14-C16-C17-C18 -180° | 0.00
2: C1-C2-N4-C5 -177°; C2-N4-C5-C6 -98°; C5-C6-N7-H26 -178°; C14-C16-C17-C18 -180° | 0.03
3: C1-C2-N4-C5 169°; C2-N4-C5-C6 -162°; C5-C6-N7-H26 74°; C14-C16-C17-C18 107° | 1.87
4: C1-C2-N4-C5 -174°; C2-N4-C5-C6 -79°; C5-C6-N7-H26 -73°; C14-C16-C17-C18 40° | 2.57
5: C1-C2-N4-C5 176°; C2-N4-C5-C6 -160°; C5-C6-N7-H26 -163°; C14-C16-C17-C18 64° | 2.72

### CC(=O)N[C@@H]1[C@@H](N)[C@H]2OCC[C@H]2C[C@H](F)[C@H]1C(C)=O

1: C1-C2-N4-C5 -180°; C2-N4-C5-C6 -68°; C5-C6-N7-H26 -178°; C14-C16-C17-C18 37°; hydrogen bond N4-H···O19 2.23 Å | 0.00
2: C1-C2-N4-C5 168°; C2-N4-C5-C6 -145°; C5-C6-N7-H26 -166°; C14-C16-C17-C18 -139°; hydrogen bond N4-H···N7 2.05 Å | 1.73
3: C1-C2-N4-C5 174°; C2-N4-C5-C6 -145°; C5-C6-N7-H26 -169°; C14-C16-C17-C18 51° | 2.80
4: C1-C2-N4-C5 -169°; C2-N4-C5-C6 -147°; C5-C6-N7-H26 78°; C14-C16-C17-C18 29° | 3.02
5: C1-C2-N4-C5 -168°; C2-N4-C5-C6 -151°; C5-C6-N7-H26 79°; C14-C16-C17-C18 26° | 3.09

### CC(=O)N[C@@H]1[C@@H](N)CN(C#N)C[C@@H]1C=O

1: C1-C2-N4-C5 176°; C2-N4-C5-C6 -97°; C5-C6-N7-H22 37°; C12-C13-C14-O15 -142°; hydrogen bond N4-H···O15 2.17 Å | 0.00
2: C1-C2-N4-C5 -170°; C2-N4-C5-C6 -153°; C5-C6-N7-H22 -49°; C12-C13-C14-O15 -134°; hydrogen bond N4-H···O15 2.28 Å | 0.86
3: C1-C2-N4-C5 -176°; C2-N4-C5-C6 -148°; C5-C6-N7-H22 88°; C12-C13-C14-O15 -9° | 3.13
4: C1-C2-N4-C5 -2°; C2-N4-C5-C6 -110°; C5-C6-N7-H22 -62°; C12-C13-C14-O15 -135°; hydrogen bond N4-H···O15 2.24 Å | 4.20
5: C1-C2-N4-C5 172°; C2-N4-C5-C6 56°; C5-C6-N7-H22 -61°; C12-C13-C14-O15 122° | 5.14

### CC(=O)N[C@@H]1[C@H](C=O)CN(C#N)C[C@@H]1N

1: C1-C2-N4-C5 178°; C2-N4-C5-C6 -156°; C5-C6-C7-O8 69°; C13-C14-N15-H28 54°; hydrogen bond N4-H···O8 2.10 Å | 0.00
2: C1-C2-N4-C5 175°; C2-N4-C5-C6 -74°; C5-C6-C7-O8 -135°; C13-C14-N15-H28 -37° | 0.42
3: C1-C2-N4-C5 172°; C2-N4-C5-C6 -71°; C5-C6-C7-O8 75°; C13-C14-N15-H28 -33° | 1.64
4: C1-C2-N4-C5 -168°; C2-N4-C5-C6 -87°; C5-C6-C7-O8 -121°; C13-C14-N15-H28 61° | 1.70
5: C1-C2-N4-C5 171°; C2-N4-C5-C6 -137°; C5-C6-C7-O8 -118°; C13-C14-N15-H28 -66° | 2.36

### CC(=O)N[C@H]1[C@H](C=O)CN(C#N)C[C@@H]1N

1: C1-C2-N4-C5 -170°; C2-N4-C5-C6 138°; C5-C6-C7-O8 95°; C13-C14-N15-H28 162° | 0.00
2: C1-C2-N4-C5 174°; C2-N4-C5-C6 -61°; C5-C6-C7-O8 -9°; C13-C14-N15-H28 171° | 0.11
3: C1-C2-N4-C5 165°; C2-N4-C5-C6 140°; C5-C6-C7-O8 -129°; C13-C14-N15-H28 -68° | 0.19
4: C1-C2-N4-C5 -167°; C2-N4-C5-C6 -63°; C5-C6-C7-O8 -113°; C13-C14-N15-H28 77° | 1.07
5: C1-C2-N4-C5 179°; C2-N4-C5-C6 73°; C5-C6-C7-O8 -136°; C13-C14-N15-H28 89° | 1.35